Computed vibrations (gas phase, harmonic)

CN(C)[C@@H]1CC[C@@H](C2CC2)CC1, C11H21N:

Harmonic vibrations (cm^-1): 58, 64, 82, 142, 178, 206, 240, 252, 255, 259, 324, 348, 418, 422, 434, 468, 496, 501, 577, 772, 799, 802, 830, 861, 882, 904, 913, 934, 976, 995, 1010, 1041, 1048, 1068, 1072, 1076, 1085, 1110, 1120, 1126, 1138, 1172, 1186, 1194, 1202, 1224, 1231, 1246, 1277, 1288, 1314, 1316, 1326, 1333, 1366, 1379, 1383, 1387, 1418, 1438, 1444, 1472, 1473, 1486, 1490, 1491, 1497, 1503, 1508, 1513, 1519, 1525, 2947, 2954, 2982, 3002, 3008, 3013, 3024, 3030, 3067, 3067, 3071, 3075, 3077, 3088, 3115, 3128, 3138, 3138, 3144, 3223, 3237
Zero-point energy: 192.2 kcal/mol
Entropy at 298.15 K (vibrations below 60 cm^-1 counted as 60): 459.4 J/(mol K)
Rotational constants (GHz): 2.496, 0.422, 0.401

CN(C)[C@@H]1CC[C@H](N)CC1, C8H18N2:

Harmonic vibrations (cm^-1): 68, 88, 189, 211, 237, 254, 255, 258, 304, 360, 378, 396, 437, 481, 488, 540, 668, 791, 808, 823, 884, 903, 916, 951, 998, 1010, 1065, 1070, 1072, 1090, 1107, 1113, 1124, 1149, 1186, 1209, 1226, 1255, 1282, 1296, 1316, 1333, 1360, 1378, 1389, 1391, 1402, 1419, 1422, 1444, 1472, 1482, 1488, 1489, 1493, 1501, 1507, 1512, 1525, 1654, 2946, 2956, 2969, 2994, 3018, 3025, 3044, 3050, 3060, 3065, 3066, 3075, 3096, 3102, 3114, 3131, 3493, 3579
Zero-point energy: 164.0 kcal/mol
Entropy at 298.15 K (vibrations below 60 cm^-1 counted as 60): 416.8 J/(mol K)
Rotational constants (GHz): 2.478, 0.813, 0.781

CN(C)[C@@H]1CC[C@@H](N)CC1, C8H18N2:

Harmonic vibrations (cm^-1): 50, 80, 190, 214, 217, 245, 250, 283, 331, 341, 359, 432, 447, 476, 491, 509, 594, 799, 800, 849, 893, 914, 916, 981, 986, 1048, 1062, 1065, 1086, 1098, 1114, 1127, 1139, 1149, 1191, 1207, 1265, 1268, 1281, 1286, 1301, 1333, 1342, 1352, 1359, 1390, 1406, 1424, 1431, 1441, 1473, 1487, 1490, 1500, 1500, 1508, 1509, 1514, 1527, 1655, 2875, 2930, 2937, 2944, 3023, 3026, 3028, 3031, 3068, 3072, 3090, 3093, 3101, 3104, 3142, 3145, 3493, 3578
Zero-point energy: 163.9 kcal/mol
Entropy at 298.15 K (vibrations below 60 cm^-1 counted as 60): 419.4 J/(mol K)
Rotational constants (GHz): 2.995, 0.739, 0.623

CN(C)[C@@H]1CC[C@H](S)CC1, C8H17NS:

Harmonic vibrations (cm^-1): 67, 69, 162, 184, 191, 228, 254, 256, 300, 327, 359, 368, 429, 464, 482, 528, 593, 714, 795, 814, 860, 888, 906, 941, 950, 1005, 1049, 1069, 1084, 1097, 1104, 1110, 1122, 1179, 1185, 1196, 1219, 1256, 1293, 1305, 1318, 1333, 1346, 1372, 1378, 1388, 1390, 1420, 1445, 1472, 1482, 1489, 1490, 1494, 1501, 1507, 1514, 1525, 2703, 2947, 2957, 2997, 3011, 3023, 3039, 3049, 3067, 3072, 3076, 3077, 3080, 3087, 3099, 3115, 3131
Zero-point energy: 152.7 kcal/mol
Entropy at 298.15 K (vibrations below 60 cm^-1 counted as 60): 430.5 J/(mol K)
Rotational constants (GHz): 2.113, 0.651, 0.639

CN(C)[C@@H]1CC[C@@H](S)CC1, C8H17NS:

Harmonic vibrations (cm^-1): 47, 67, 166, 196, 202, 217, 235, 250, 296, 318, 348, 419, 432, 463, 471, 483, 553, 727, 798, 818, 894, 912, 913, 933, 990, 1006, 1051, 1064, 1076, 1091, 1110, 1130, 1143, 1163, 1188, 1233, 1254, 1267, 1281, 1300, 1310, 1323, 1339, 1346, 1379, 1385, 1389, 1412, 1441, 1473, 1484, 1489, 1496, 1500, 1506, 1509, 1514, 1527, 2692, 2870, 2931, 2938, 3017, 3017, 3030, 3032, 3041, 3090, 3092, 3094, 3095, 3102, 3106, 3144, 3147
Zero-point energy: 152.6 kcal/mol
Entropy at 298.15 K (vibrations below 60 cm^-1 counted as 60): 432.6 J/(mol K)
Rotational constants (GHz): 2.969, 0.530, 0.468

CN(C)[C@@H]1CC[C@H]([N+](=O)[O-])CC1, C8H16N2O2:

Harmonic vibrations (cm^-1): 17, 54, 62, 172, 174, 207, 229, 234, 308, 329, 375, 399, 405, 458, 477, 521, 532, 651, 727, 755, 805, 830, 844, 912, 932, 942, 961, 1022, 1042, 1060, 1069, 1091, 1106, 1122, 1134, 1162, 1190, 1220, 1247, 1262, 1302, 1304, 1323, 1342, 1367, 1368, 1380, 1392, 1393, 1398, 1419, 1442, 1476, 1485, 1490, 1500, 1502, 1504, 1516, 1517, 1534, 1608, 2907, 2936, 2942, 3038, 3046, 3056, 3057, 3091, 3093, 3095, 3107, 3110, 3115, 3123, 3136, 3139
Zero-point energy: 155.2 kcal/mol
Entropy at 298.15 K (vibrations below 60 cm^-1 counted as 60): 449.3 J/(mol K)
Rotational constants (GHz): 1.785, 0.547, 0.540